Calculated positions (Å), relaxed positions (Å), forces (eV/Å, ±0.009) and work on the way back, half of force times distance (eV), distorted molecules. Atoms in the order of the SMILES, hydrogens last

COc1cc(S(C)(=O)=O)[nH]n1

19
positions, relaxed positions, forces, work
C -2.865 0.729 -2.312 -2.827 0.756 -2.349 2.415 1.402 -1.788 0.098
O -2.589 0.322 -1.016 -2.573 0.332 -1.010 1.961 -0.596 1.032 0.016
C -1.226 0.087 -0.750 -1.292 0.065 -0.741 -4.558 0.153 0.123 0.149
C -0.837 -0.382 0.486 -0.822 -0.411 0.500 2.790 -0.222 -0.040 0.024
C 0.567 -0.516 0.296 0.533 -0.535 0.294 -2.493 -0.053 0.323 0.043
S 1.837 -1.040 1.335 1.842 -1.034 1.336 1.726 0.074 -0.768 0.004
C 2.113 0.396 2.342 2.129 0.381 2.348 1.127 -1.914 1.425 0.028
O 2.994 -1.205 0.460 2.977 -1.206 0.475 -1.107 0.158 0.850 0.016
O 1.381 -2.112 2.160 1.380 -2.092 2.177 -0.060 0.163 0.010 0.002
N 0.783 -0.156 -0.973 0.795 -0.142 -0.969 2.890 -0.388 0.208 0.015
N -0.282 0.203 -1.630 -0.318 0.220 -1.633 -0.233 0.624 -1.504 0.012
H -2.528 0.007 -3.079 -2.523 -0.013 -3.055 -0.220 0.077 0.455 0.004
H -2.284 1.690 -2.554 -2.286 1.675 -2.569 -0.869 -1.133 0.299 0.007
H -3.895 0.916 -2.419 -3.896 0.922 -2.404 -1.188 0.098 0.148 0.002
H -1.375 -0.648 1.347 -1.385 -0.645 1.385 -0.654 -0.081 0.667 0.016
H 2.986 0.118 3.014 2.957 0.116 3.003 -1.104 0.253 -0.697 0.020
H 2.408 1.210 1.746 2.393 1.223 1.715 0.079 1.018 -0.803 0.018
H 1.219 0.543 2.925 1.233 0.584 2.928 -0.181 0.294 0.163 0.005
H 1.703 -0.195 -1.397 1.684 -0.196 -1.435 -0.320 0.074 -0.102 0.005

Sum of the work: 0.483 eV. Energy above the relaxed shape: 0.486 eV

ClCCBc1ccc(Cl)cc1

20
positions, relaxed positions, forces, work
Cl -0.834 1.165 3.631 -0.834 1.165 3.631 -0.028 -0.055 -0.019 0.000
C -1.872 -0.134 2.956 -1.872 -0.134 2.956 0.764 -2.031 1.113 0.000
C -1.680 -0.221 1.456 -1.680 -0.221 1.456 0.033 -0.083 0.058 0.000
B -0.219 -0.604 1.030 -0.219 -0.604 1.030 0.016 -0.004 -0.026 0.000
C 0.433 -0.194 -0.308 0.433 -0.194 -0.308 0.019 -0.019 0.013 0.000
C 1.698 -0.700 -0.648 1.698 -0.700 -0.648 -0.023 -0.001 0.017 0.000
C 2.319 -0.376 -1.846 2.319 -0.376 -1.846 -0.009 -0.005 0.015 0.000
C 1.665 0.477 -2.725 1.665 0.477 -2.725 -0.012 0.014 0.001 0.000
Cl 2.423 0.894 -4.221 2.423 0.894 -4.221 0.004 0.002 -0.006 0.000
C 0.413 1.007 -2.429 0.413 1.007 -2.429 0.007 -0.004 0.001 0.000
C -0.189 0.666 -1.227 -0.189 0.666 -1.227 -0.030 0.027 -0.012 0.000
H -1.537 -1.142 3.502 -1.567 -1.051 3.452 -0.783 2.224 -1.228 0.144
H -2.889 0.114 3.243 -2.889 0.114 3.243 0.012 -0.071 0.060 0.000
H -2.050 0.690 0.982 -2.050 0.690 0.982 -0.004 0.013 0.026 0.000
H -2.318 -1.037 1.084 -2.318 -1.037 1.084 0.001 0.004 0.003 0.000
H 0.407 -1.320 1.757 0.407 -1.320 1.757 -0.006 0.001 0.002 0.000
H 2.200 -1.362 0.045 2.200 -1.362 0.045 0.000 0.006 -0.006 0.000
H 3.291 -0.770 -2.101 3.291 -0.770 -2.101 0.017 -0.003 -0.008 0.000
H -0.067 1.672 -3.131 -0.067 1.672 -3.131 -0.001 -0.007 -0.001 0.000
H -1.161 1.082 -0.999 -1.161 1.082 -0.999 0.021 -0.008 -0.005 0.000

Sum of the work: 0.144 eV. Energy above the relaxed shape: 0.160 eV

C[S@](=O)COCC(N)=O

18
positions, relaxed positions, forces, work
C -0.579 -0.177 2.710 -0.579 -0.177 2.710 -0.030 -0.043 0.030 0.000
S 0.775 -0.833 1.736 0.775 -0.833 1.736 -0.278 0.421 -0.470 0.000
O 1.660 0.320 1.417 1.660 0.320 1.417 0.013 -0.185 0.131 0.000
C -0.195 -1.157 0.235 -0.195 -1.157 0.235 -0.843 2.154 0.504 0.000
O -0.970 0.251 -0.241 -0.841 0.016 -0.162 2.541 -5.043 4.586 0.938
C -0.893 0.207 -1.567 -0.893 0.207 -1.567 -0.761 1.732 -2.929 0.000
C 0.388 0.719 -2.213 0.388 0.719 -2.213 -0.146 -0.094 -0.116 0.000
N 1.377 1.093 -1.384 1.377 1.093 -1.384 0.063 0.021 0.043 0.000
O 0.437 0.781 -3.429 0.437 0.781 -3.429 0.132 -0.011 -0.097 0.000
H -1.013 0.664 2.178 -1.013 0.664 2.178 0.015 0.001 -0.029 0.000
H -0.149 0.141 3.655 -0.149 0.141 3.655 0.010 -0.001 0.020 0.000
H -1.313 -0.964 2.877 -1.313 -0.964 2.877 0.009 0.010 0.000 0.000
H 0.533 -1.502 -0.504 0.533 -1.502 -0.504 -0.284 0.529 -0.267 0.000
H -0.898 -1.963 0.465 -0.898 -1.963 0.465 -0.316 0.467 -0.212 0.000
H -1.181 -0.709 -2.084 -1.181 -0.709 -2.084 -0.050 -0.191 0.217 0.000
H -1.665 0.952 -1.744 -1.665 0.952 -1.744 -0.069 0.190 -1.364 0.000
H 1.334 0.990 -0.377 1.334 0.990 -0.377 -0.017 0.037 -0.055 0.000
H 2.225 1.423 -1.807 2.225 1.423 -1.807 0.011 0.007 0.012 0.000

Sum of the work: 0.938 eV. Energy above the relaxed shape: 1.143 eV

C=C/C=C(\CCl)C(=O)c1ccccc1

25
positions, relaxed positions, forces, work
C -3.411 1.591 0.786 -3.411 1.591 0.786 -0.005 -0.027 0.003 0.000
C -2.806 0.424 1.047 -2.806 0.424 1.047 -0.001 -0.005 0.003 0.000
C -1.390 0.222 0.808 -1.390 0.222 0.808 -0.016 0.021 0.008 0.000
C -0.691 -0.893 1.098 -0.691 -0.893 1.098 0.097 -0.062 -0.016 0.000
C -1.283 -2.087 1.770 -1.283 -2.087 1.770 5.129 -1.350 -3.472 0.000
Cl -1.824 -3.281 0.538 -1.824 -3.281 0.538 -0.008 -0.031 -0.030 0.000
C 0.779 -0.964 0.856 0.779 -0.964 0.856 0.030 0.014 -0.020 0.000
O 1.481 -1.643 1.587 1.481 -1.643 1.587 -0.022 0.010 -0.014 0.000
C 1.389 -0.197 -0.270 1.389 -0.197 -0.270 -0.017 -0.017 0.019 0.000
C 0.719 0.010 -1.476 0.719 0.010 -1.476 -0.022 -0.009 0.005 0.000
C 1.355 0.672 -2.520 1.355 0.672 -2.520 -0.016 0.000 -0.005 0.000
C 2.653 1.139 -2.360 2.653 1.139 -2.360 0.058 0.010 0.000 0.000
C 3.328 0.928 -1.159 3.328 0.928 -1.159 -0.038 -0.004 -0.033 0.000
C 2.702 0.253 -0.122 2.702 0.253 -0.122 0.043 0.010 0.019 0.000
H -2.854 2.432 0.395 -2.854 2.432 0.395 0.003 0.000 -0.002 0.000
H -4.469 1.727 0.955 -4.469 1.727 0.955 0.011 -0.003 0.000 0.000
H -3.389 -0.405 1.427 -3.389 -0.405 1.427 0.001 0.003 0.010 0.000
H -0.863 1.057 0.360 -0.863 1.057 0.360 0.006 0.002 0.000 0.000
H -2.048 -1.876 2.299 -2.152 -1.847 2.371 -5.306 1.438 3.571 0.425
H -0.533 -2.585 2.373 -0.533 -2.585 2.373 0.080 -0.009 -0.055 0.000
H -0.286 -0.368 -1.606 -0.286 -0.368 -1.606 0.008 0.009 0.004 0.000
H 0.838 0.819 -3.458 0.838 0.819 -3.458 -0.002 -0.005 -0.006 0.000
H 3.145 1.659 -3.171 3.145 1.659 -3.171 -0.014 -0.008 0.015 0.000
H 4.341 1.283 -1.039 4.341 1.283 -1.039 0.014 0.014 0.009 0.000
H 3.217 0.060 0.809 3.217 0.060 0.809 -0.015 -0.001 -0.012 0.000

Sum of the work: 0.425 eV. Energy above the relaxed shape: 0.374 eV

C=C[C@H](CC(=O)O)C[C@@H](C=C)c1ccncc1

34
positions, relaxed positions, forces, work
C -1.240 -3.321 -0.490 -1.238 -3.321 -0.482 -1.636 -1.059 -0.177 -0.002
C -0.533 -2.258 -0.188 -0.510 -2.248 -0.170 0.688 1.130 0.676 0.020
C -1.026 -0.936 0.341 -1.027 -0.930 0.331 0.330 -0.195 0.318 -0.002
C -2.467 -0.967 0.724 -2.493 -0.987 0.730 -1.372 -0.511 0.013 0.023
C -2.956 0.228 1.485 -2.933 0.218 1.517 1.253 0.470 0.873 0.026
O -2.253 1.068 2.003 -2.217 1.065 1.985 0.070 -0.099 -0.356 0.005
O -4.267 0.245 1.660 -4.273 0.241 1.672 -1.137 -0.007 -0.140 0.003
C -0.802 0.146 -0.663 -0.804 0.176 -0.711 -0.813 1.599 -2.749 0.091
C 0.662 0.388 -1.118 0.657 0.400 -1.120 -0.554 0.300 0.116 0.003
C 0.752 1.556 -2.076 0.745 1.562 -2.069 -0.853 0.641 1.596 0.010
C 1.124 1.453 -3.326 1.134 1.466 -3.339 0.442 1.579 -1.701 0.024
C 1.565 0.623 0.054 1.573 0.643 0.061 0.123 0.716 0.827 0.011
C 1.172 1.441 1.141 1.205 1.444 1.140 2.634 -1.368 -0.463 0.042
C 2.101 1.635 2.164 2.117 1.653 2.167 0.916 -0.296 0.098 0.005
N 3.363 1.121 2.216 3.347 1.131 2.197 -1.537 -0.072 -0.906 0.021
C 3.669 0.342 1.154 3.690 0.362 1.161 1.880 0.484 1.702 0.031
C 2.863 0.094 0.093 2.851 0.095 0.086 -1.435 -0.505 -1.414 0.013
H -0.781 -4.240 -0.845 -0.765 -4.222 -0.844 -0.068 0.255 0.045 0.002
H -2.349 -3.335 -0.378 -2.314 -3.339 -0.386 0.997 -0.027 -0.132 0.018
H 0.540 -2.279 -0.275 0.567 -2.306 -0.288 0.309 -0.219 -0.175 0.008
H -0.437 -0.655 1.229 -0.453 -0.665 1.223 -0.128 -0.312 -0.103 0.003
H -2.659 -1.831 1.382 -2.691 -1.855 1.363 -0.084 0.202 -0.190 0.001
H -3.139 -1.082 -0.148 -3.149 -1.085 -0.137 0.372 -0.094 0.309 0.000
H -4.473 1.033 2.189 -4.470 1.016 2.212 0.157 -0.264 -0.138 0.001
H -1.219 1.126 -0.312 -1.210 1.112 -0.323 0.379 -0.819 -0.034 0.008
H -1.415 -0.064 -1.635 -1.371 -0.070 -1.614 0.975 0.138 1.579 0.038
H 1.013 -0.475 -1.660 1.021 -0.486 -1.645 0.155 -0.439 -0.167 0.002
H 0.452 2.549 -1.685 0.465 2.528 -1.661 0.218 -0.675 -0.109 0.007
H 1.192 2.353 -3.988 1.174 2.332 -3.983 -0.155 -0.948 0.710 0.013
H 1.427 0.534 -3.757 1.423 0.514 -3.766 0.192 -0.777 -0.307 0.009
H 0.250 1.898 1.228 0.218 1.881 1.209 -1.783 0.668 -0.001 0.023
H 1.834 2.237 3.012 1.844 2.269 3.015 -0.112 0.224 0.222 0.003
H 4.688 -0.061 1.210 4.686 -0.061 1.193 -0.483 0.022 -0.229 0.002
H 3.180 -0.543 -0.740 3.196 -0.533 -0.725 0.060 0.255 0.405 0.005

Sum of the work: 0.463 eV. Energy above the relaxed shape: 0.463 eV